**Bonds broken and formed, calculated (gas phase, 298.15 K, bond dissociation enthalpies in kJ/mol, ±2 kJ/mol)**

C#CC(O)C=CF + BrBr -> C#CC(O)Br + FC=CBr
Broken: C-C in C#CC(O)C=CF 368.1, Br-Br in BrBr 192.5
Formed: C-Br in C#CC(O)Br 227.3, C-Br in FC=CBr 340.1
ΔH = 560.6 - 567.4 = -6.8 kJ/mol